Distorted molecules, calculated positions (Å), displacements from the relaxed shape (Å), forces (eV/Å, ±0.009) and work on the way back, half of force times distance (eV). Atoms in the order of the SMILES, hydrogens last

**C=CC(Cc1cccs1)(OC)OC**

| atom | x (Å) | y (Å) | z (Å) | dx (Å) | dy (Å) | dz (Å) | Fx (eV/Å) | Fy (eV/Å) | Fz (eV/Å) | work (eV) |
| --- | --- | --- | --- | --- | --- | --- | --- | --- | --- | --- |
| C1 | -0.542 | -0.209 | -2.323 | -0.042 | -0.072 | 0.068 | 2.811 | 4.837 | -3.782 | 0.362 |
| C2 | -0.383 | 0.659 | -1.340 | 0.133 | -0.094 | 0.064 | -1.554 | 3.031 | -0.097 | 0.249 |
| C3 | -0.800 | 0.515 | 0.115 | 0.031 | 0.067 | 0.079 | 0.103 | -3.490 | -3.939 | 0.271 |
| C4 | 0.447 | 0.791 | 0.886 | 0.066 | 0.057 | -0.042 | -3.855 | -4.376 | 1.832 | 0.290 |
| C5 | 1.599 | 0.072 | 0.582 | -0.026 | 0.075 | 0.032 | 7.208 | -3.418 | -2.718 | 0.265 |
| C6 | 2.974 | 0.532 | 0.271 | 0.121 | -0.015 | -0.026 | -4.604 | -0.120 | 0.108 | 0.279 |
| C7 | 3.886 | -0.523 | -0.136 | 0.034 | -0.105 | -0.130 | 0.781 | 9.702 | 0.932 | 0.557 |
| C8 | 3.393 | -1.633 | -0.026 | 0.030 | 0.058 | -0.051 | -3.556 | -11.721 | 0.512 | 0.406 |
| S9 | 1.692 | -1.679 | 0.314 | -0.002 | 0.039 | -0.092 | -0.178 | 0.590 | 0.671 | 0.019 |
| O10 | -1.843 | 1.257 | 0.508 | -0.014 | -0.061 | -0.022 | 1.489 | 2.070 | 4.066 | 0.118 |
| C11 | -3.090 | 1.263 | -0.030 | -0.026 | 0.022 | 0.134 | 6.858 | -5.361 | -8.186 | 0.697 |
| O12 | -1.137 | -0.954 | 0.112 | 0.107 | -0.060 | 0.009 | -0.812 | 1.082 | 1.457 | 0.069 |
| C13 | -1.645 | -1.373 | 1.417 | -0.015 | -0.022 | 0.029 | -0.213 | 0.353 | -1.648 | 0.026 |
| H14 | -0.136 | 0.238 | -3.399 | 0.111 | 0.076 | -0.001 | -1.329 | -1.522 | 2.693 | 0.133 |
| H15 | -0.902 | -1.139 | -2.298 | -0.172 | 0.036 | -0.092 | -1.054 | -3.376 | 0.389 | -0.012 |
| H16 | -0.213 | 1.776 | -1.593 | 0.060 | -0.017 | -0.006 | 0.359 | -1.964 | 0.314 | -0.027 |
| H17 | 0.136 | 0.567 | 1.865 | 0.043 | 0.034 | -0.096 | -0.116 | -0.007 | 1.855 | 0.092 |
| H18 | 0.749 | 1.690 | 0.859 | 0.164 | -0.113 | -0.005 | 1.245 | 7.154 | -0.246 | 0.301 |
| H19 | 3.023 | 1.613 | 0.134 | -0.005 | 0.000 | -0.198 | 0.811 | -0.274 | 0.175 | 0.019 |
| H20 | 4.836 | -0.217 | -0.295 | -0.042 | -0.041 | -0.058 | 2.950 | 0.281 | -0.730 | 0.047 |
| H21 | 3.860 | -2.699 | -0.089 | -0.028 | -0.088 | 0.083 | -0.726 | 2.263 | -0.155 | 0.096 |
| H22 | -2.886 | 1.601 | -1.077 | 0.072 | 0.042 | 0.124 | -1.014 | 0.059 | 0.335 | 0.014 |
| H23 | -3.776 | 1.745 | 0.335 | -0.034 | -0.167 | -0.021 | -6.239 | 5.720 | 4.913 | 0.423 |
| H24 | -3.428 | 0.275 | -0.171 | 0.037 | 0.048 | -0.024 | -0.568 | -1.494 | -0.016 | 0.046 |
| H25 | -2.331 | -0.643 | 1.828 | -0.012 | 0.013 | -0.038 | -0.129 | 0.128 | 0.057 | -0.001 |
| H26 | -0.782 | -1.445 | 1.993 | -0.015 | 0.061 | -0.046 | 1.209 | -0.321 | 1.676 | 0.057 |
| H27 | -2.132 | -2.348 | 1.372 | -0.008 | -0.042 | 0.140 | 0.123 | 0.172 | -0.470 | 0.037 |

Sum of the work: 4.836 eV. Energy above the relaxed shape: 4.729 eV

**N#CC[C@@H](O)CC(=O)CC(F)F**

| atom | x (Å) | y (Å) | z (Å) | dx (Å) | dy (Å) | dz (Å) | Fx (eV/Å) | Fy (eV/Å) | Fz (eV/Å) | work (eV) |
| --- | --- | --- | --- | --- | --- | --- | --- | --- | --- | --- |
| N1 | 3.905 | 0.362 | -1.202 | -0.027 | 0.002 | 0.034 | 3.884 | -2.942 | -5.567 | 0.150 |
| C2 | 3.323 | 0.807 | -0.378 | -0.004 | -0.008 | -0.015 | -3.940 | 2.846 | 5.734 | 0.047 |
| C3 | 2.519 | 1.345 | 0.722 | 0.006 | -0.002 | -0.005 | -0.776 | 0.514 | -1.066 | 0.000 |
| C4 | 1.309 | 0.474 | 1.020 | 0.001 | 0.017 | 0.004 | -0.060 | -1.446 | -0.062 | 0.012 |
| O5 | 0.632 | 1.052 | 2.106 | -0.013 | -0.018 | 0.007 | -0.170 | -0.052 | 0.139 | -0.002 |
| C6 | 0.372 | 0.321 | -0.196 | -0.025 | -0.007 | -0.001 | 1.181 | 1.450 | 0.248 | 0.020 |
| C7 | -0.775 | -0.537 | 0.081 | 0.019 | 0.016 | 0.013 | -2.476 | -1.574 | 1.629 | 0.026 |
| O8 | -1.102 | -0.951 | 1.210 | -0.035 | 0.009 | 0.030 | 0.978 | 0.846 | -1.637 | 0.038 |
| C9 | -1.643 | -0.939 | -1.099 | -0.006 | -0.007 | 0.031 | 1.264 | 0.255 | -1.881 | 0.034 |
| C10 | -3.046 | -1.257 | -0.789 | 0.018 | -0.032 | -0.040 | -0.493 | 0.647 | 2.795 | 0.071 |
| F11 | -3.758 | -1.705 | -1.798 | -0.026 | -0.011 | 0.035 | -0.283 | -0.419 | -1.367 | 0.018 |
| F12 | -3.619 | -0.081 | -0.374 | 0.052 | -0.011 | -0.003 | -0.333 | 0.283 | -0.103 | 0.010 |
| H13 | 3.105 | 1.407 | 1.605 | -0.013 | -0.021 | -0.023 | 0.568 | 0.202 | 0.714 | 0.014 |
| H14 | 2.182 | 2.358 | 0.424 | 0.013 | 0.010 | -0.042 | 0.179 | -0.449 | 0.331 | 0.008 |
| H15 | 1.686 | -0.560 | 1.310 | 0.023 | -0.020 | 0.011 | -0.401 | 1.026 | -0.380 | 0.017 |
| H16 | -0.088 | 0.440 | 2.338 | -0.010 | -0.042 | -0.002 | 0.350 | 0.267 | -0.168 | 0.007 |
| H17 | 0.022 | 1.333 | -0.525 | 0.004 | 0.019 | -0.040 | 0.025 | -0.696 | 0.352 | 0.014 |
| H18 | 0.913 | -0.063 | -1.054 | -0.027 | 0.003 | 0.005 | 0.148 | -0.241 | -0.213 | 0.003 |
| H19 | -1.210 | -1.825 | -1.582 | -0.013 | 0.001 | -0.005 | 0.204 | 0.102 | 0.174 | 0.002 |
| H20 | -1.615 | -0.148 | -1.889 | 0.008 | -0.002 | -0.005 | -0.073 | -0.485 | 0.607 | 0.001 |
| H21 | -3.170 | -1.928 | 0.067 | -0.005 | 0.013 | 0.005 | 0.225 | -0.134 | -0.277 | 0.002 |

Sum of the work: 0.491 eV. Energy above the relaxed shape: 0.485 eV

**C=C[C@@H](CC)O/C=C/C(C)(C)C**

| atom | x (Å) | y (Å) | z (Å) | dx (Å) | dy (Å) | dz (Å) | Fx (eV/Å) | Fy (eV/Å) | Fz (eV/Å) | work (eV) |
| --- | --- | --- | --- | --- | --- | --- | --- | --- | --- | --- |
| C1 | -2.382 | -1.939 | 0.083 | 0.015 | 0.061 | 0.014 | -3.184 | -2.894 | 2.521 | 0.094 |
| C2 | -2.444 | -0.658 | -0.200 | -0.004 | 0.045 | 0.025 | 0.521 | -1.396 | -0.240 | 0.035 |
| C3 | -1.587 | -0.133 | -1.245 | -0.006 | -0.084 | 0.020 | -0.824 | 4.186 | -1.142 | 0.185 |
| C4 | -2.382 | 0.265 | -2.539 | 0.008 | -0.042 | -0.035 | -1.869 | 0.259 | 1.837 | 0.045 |
| C5 | -1.577 | 0.904 | -3.605 | -0.041 | 0.005 | 0.010 | 2.577 | -1.564 | -0.926 | 0.061 |
| O6 | -1.083 | 1.160 | -0.814 | -0.041 | -0.019 | -0.033 | 1.874 | 0.761 | 1.810 | 0.076 |
| C7 | 0.018 | 1.186 | 0.155 | 0.018 | 0.068 | 0.062 | -2.755 | -7.875 | -2.917 | 0.383 |
| C8 | 0.615 | 0.024 | 0.586 | 0.012 | -0.010 | 0.001 | -0.871 | 3.323 | -0.339 | 0.022 |
| C9 | 1.754 | 0.046 | 1.526 | -0.022 | -0.009 | -0.007 | 1.095 | 0.637 | 0.246 | 0.016 |
| C10 | 2.961 | -0.621 | 0.875 | 0.005 | 0.035 | 0.012 | 0.046 | 0.787 | -2.765 | 0.003 |
| C11 | 2.155 | 1.478 | 1.964 | -0.046 | 0.011 | 0.043 | 2.200 | -0.425 | -0.632 | 0.067 |
| C12 | 1.419 | -0.723 | 2.776 | 0.030 | -0.005 | -0.022 | -0.380 | -0.721 | 1.387 | 0.019 |
| H13 | -1.740 | -2.657 | -0.393 | -0.058 | 0.002 | 0.015 | 0.337 | 0.073 | -0.178 | 0.011 |
| H14 | -3.223 | -2.477 | 0.817 | -0.151 | -0.038 | 0.028 | 2.450 | 1.637 | -1.803 | 0.241 |
| H15 | -3.133 | -0.036 | 0.297 | 0.020 | 0.013 | 0.033 | -0.607 | 0.871 | 0.250 | -0.004 |
| H16 | -0.733 | -0.642 | -1.538 | 0.026 | 0.074 | 0.010 | 1.331 | -1.903 | -0.279 | 0.055 |
| H17 | -2.957 | -0.632 | -2.856 | -0.071 | -0.029 | -0.010 | 0.327 | 0.608 | -0.009 | 0.020 |
| H18 | -3.110 | 1.077 | -2.210 | 0.062 | 0.069 | -0.001 | 0.439 | -1.287 | -0.137 | 0.031 |
| H19 | -0.716 | 0.169 | -3.892 | 0.053 | -0.022 | 0.040 | -1.401 | 1.280 | 0.061 | 0.050 |
| H20 | -2.150 | 1.172 | -4.489 | -0.004 | 0.031 | -0.006 | -0.008 | -0.167 | 0.020 | 0.003 |
| H21 | -1.079 | 1.784 | -3.225 | -0.040 | -0.022 | 0.055 | 0.019 | 0.270 | 0.074 | 0.001 |
| H22 | 0.252 | 2.098 | 0.390 | -0.058 | -0.022 | 0.035 | 1.232 | 4.913 | 1.218 | 0.068 |
| H23 | 0.237 | -0.918 | 0.305 | -0.011 | 0.035 | -0.014 | -0.349 | -0.914 | -0.366 | 0.012 |
| H24 | 3.278 | -0.114 | -0.130 | 0.004 | 0.002 | -0.102 | -0.446 | -0.306 | 1.926 | 0.099 |
| H25 | 3.812 | -0.670 | 1.533 | 0.009 | 0.054 | -0.015 | 0.279 | -0.188 | 0.201 | 0.005 |
| H26 | 2.668 | -1.589 | 0.480 | -0.011 | 0.080 | -0.085 | 0.119 | -0.498 | 0.493 | 0.042 |
| H27 | 3.088 | 1.332 | 2.640 | 0.047 | -0.087 | 0.026 | -1.576 | 0.513 | -0.938 | 0.072 |
| H28 | 2.541 | 2.048 | 1.023 | 0.022 | 0.008 | -0.027 | -0.984 | -0.577 | 1.795 | 0.037 |
| H29 | 1.350 | 1.956 | 2.542 | -0.040 | -0.049 | 0.129 | 0.408 | 0.157 | -0.448 | 0.041 |
| H30 | 1.133 | -1.789 | 2.601 | 0.058 | -0.057 | 0.052 | 0.079 | 0.849 | -0.071 | 0.024 |
| H31 | 0.593 | -0.207 | 3.309 | 0.028 | 0.018 | -0.005 | 0.365 | -0.476 | -0.236 | -0.001 |
| H32 | 2.289 | -0.750 | 3.468 | 0.052 | 0.032 | -0.014 | -0.446 | 0.068 | -0.409 | 0.008 |

Sum of the work: 1.820 eV. Energy above the relaxed shape: 1.861 eV

**CC(=O)N[C@@H]1COC(=O)[C@H]1F**

| atom | x (Å) | y (Å) | z (Å) | dx (Å) | dy (Å) | dz (Å) | Fx (eV/Å) | Fy (eV/Å) | Fz (eV/Å) | work (eV) |
| --- | --- | --- | --- | --- | --- | --- | --- | --- | --- | --- |
| C1 | 0.833 | -1.113 | -2.688 | 0.042 | 0.013 | 0.013 | -3.317 | -1.667 | -0.680 | 0.085 |
| C2 | 0.451 | -0.305 | -1.495 | -0.017 | -0.037 | 0.012 | 2.892 | 5.212 | -1.585 | 0.131 |
| O3 | 0.859 | 0.966 | -1.440 | 0.040 | 0.071 | -0.019 | -2.108 | -5.241 | 0.261 | 0.231 |
| N4 | -0.184 | -0.932 | -0.533 | 0.056 | -0.050 | -0.019 | -1.071 | 0.088 | 0.955 | 0.041 |
| C5 | -0.517 | -0.222 | 0.668 | 0.011 | 0.032 | -0.083 | 0.142 | -2.836 | 3.422 | 0.187 |
| C6 | -1.436 | 0.935 | 0.668 | -0.010 | -0.048 | 0.001 | -1.048 | 2.583 | -1.661 | 0.058 |
| O7 | -1.225 | 1.656 | 1.908 | -0.033 | -0.032 | 0.009 | -1.033 | -0.262 | -0.818 | -0.018 |
| C8 | -0.046 | 1.339 | 2.406 | -0.033 | 0.028 | -0.043 | 0.594 | -1.577 | -0.798 | 0.015 |
| O9 | 0.370 | 1.745 | 3.422 | -0.021 | 0.019 | -0.067 | 0.810 | 0.901 | 1.811 | 0.061 |
| C10 | 0.647 | 0.317 | 1.490 | -0.006 | 0.027 | -0.042 | 0.254 | -0.928 | 1.312 | 0.041 |
| F11 | 1.313 | -0.686 | 2.268 | 0.014 | -0.008 | 0.013 | -1.070 | 1.125 | -0.981 | 0.018 |
| H12 | 1.858 | -1.250 | -2.675 | -0.002 | 0.085 | 0.018 | 2.039 | -0.523 | 0.064 | 0.024 |
| H13 | 0.254 | -2.157 | -2.744 | 0.008 | -0.090 | -0.031 | 1.389 | 2.191 | 0.151 | 0.095 |
| H14 | 0.597 | -0.549 | -3.593 | 0.029 | 0.015 | 0.010 | -0.052 | -0.092 | 0.193 | 0.000 |
| H15 | -0.415 | -1.916 | -0.637 | 0.013 | -0.054 | -0.033 | 0.095 | 0.644 | 0.132 | 0.019 |
| H16 | -1.007 | -0.978 | 1.417 | 0.003 | 0.022 | 0.034 | 0.926 | 0.948 | -1.437 | 0.013 |
| H17 | -1.136 | 1.656 | -0.151 | 0.005 | 0.041 | 0.020 | -0.670 | -0.897 | 0.665 | 0.013 |
| H18 | -2.512 | 0.690 | 0.645 | -0.029 | -0.049 | 0.025 | 0.637 | 0.079 | -0.220 | 0.014 |
| H19 | 1.402 | 0.828 | 0.948 | 0.035 | 0.036 | 0.067 | 0.589 | 0.254 | -0.785 | 0.011 |

Sum of the work: 1.038 eV. Energy above the relaxed shape: 1.107 eV